Enthalpies of homolysis (computed, isolated molecules, 298.15 K, some bonds left out, machine-learned potential, ±1.8 kJ/mol):

**OCCC(F)CCl**

bond: radicals formed | enthalpy of homolysis (kJ/mol)
C-Cl: [CH2]C(F)CCO + chlorine atom, [Cl] | 353.5
C-C: [CH2]O + [CH2]C(F)CCl | 369.9
C-C: OCC[CH]F + [CH2]Cl | 374.9
C-C: [CH2]CO + F[CH]CCl | 381.3
C-H: O[CH]CC(F)CCl + hydrogen atom, [H] | 393.7
C-O: hydroxyl radical, [OH] + [CH2]CC(F)CCl | 395.3
C-H: OCC[C](F)CCl + hydrogen atom, [H] | 406.8
C-H: OCCC(F)[CH]Cl + hydrogen atom, [H] | 410.3
C-H: OC[CH]C(F)CCl + hydrogen atom, [H] | 422.2
O-H: [O]CCC(F)CCl + hydrogen atom, [H] | 440.2
C-F: OCC[CH]CCl + fluorine atom, [F] | 466.5

**C#CC(C)N=O**

C-N: C#C[CH]C + [N]=O | 111.0
C-C: C#C[CH]N=O + methyl radical, [CH3] | 245.9
C-H: C#C[C](C)N=O + hydrogen atom, [H] | 275.9
C-C: [C]#C + C[CH]N=O | 382.5
C-H: [C]#CC(C)N=O + hydrogen atom, [H] | 559.6

**C#CC(CC=C)N=O**

C-N: C#C[CH]CC=C + [N]=O | 112.1
C-C: C#C[CH]N=O + allyl radical, [CH2]C=C | 182.0
C-H: C#C[C](CC=C)N=O + hydrogen atom, [H] | 280.5
C-H: C#CC([CH]C=C)N=O + hydrogen atom, [H] | 354.5
C-C: [C]#C + C=CC[CH]N=O | 383.9
C-H: C#CC(C[C]=C)N=O + hydrogen atom, [H] | 454.1
C-H: [CH]=CCC(C#C)N=O + hydrogen atom, [H] | 465.9
C-H: [C]#CC(CC=C)N=O + hydrogen atom, [H] | 558.0

**C#CCC(C)N=O**

C-N: C#CC[CH]C + [N]=O | 168.8
C-C: C#C[CH2] + C[CH]N=O | 200.1
C-C: C#CC[CH]N=O + methyl radical, [CH3] | 255.1
C-H: C#CC[C](C)N=O + hydrogen atom, [H] | 287.4
C-H: C#C[CH]C(C)N=O + hydrogen atom, [H] | 370.1
C-H: C#CCC([CH2])N=O + hydrogen atom, [H] | 420.4
C-H: [C]#CCC(C)N=O + hydrogen atom, [H] | 558.5